# Reaction energies, computed (gas phase, 298.15 K, ±0.6 kcal/mol)

| reaction | reaction enthalpy (kcal/mol) | Gibbs energy of reaction (kcal/mol) | log10 K |
| --- | --- | --- | --- |
| CC(=O)C1CC(F)C1 + ClCl -> CC(=O)C1CC(F)(Cl)C1 + Cl | -31.9 | -30.9 | 22.6 |
| CC(=O)C1CC(F)C1 + ClCl -> CC(=O)C1CC(F)C1Cl + Cl | -30.4 | -29.6 | 21.7 |
| CC(=O)C1CC(F)C1 + C#N -> CC(O)(C#N)C1CC(F)C1 | -10.9 | 0.9 | -0.6 |
| CC(=O)C1CC(F)C1 + CN -> CN=C(C)C1CC(F)C1 + O | -0.3 | 1.0 | -0.7 |
| CC(=O)C1CC(F)C1 + CO -> COC(C)(O)C1CC(F)C1 | -9.3 | 4.4 | -3.2 |
| CC(=O)C1CC(F)C1 + O -> CC(O)(O)C1CC(F)C1 | -6.0 | 6.2 | -4.5 |
| CC(=O)C1CC(F)C1 + [H][H] -> CC(=O)C(C)CCF | -31.3 | -23.9 | 17.5 |
| CC(=O)C1CC(F)C1 + C -> CC + O=CC1CC(F)C1 | 10.2 | 9.6 | -7.0 |
| CC(=O)C1CCCN1 + NO -> CC(=NO)C1CCCN1 + O | -10.5 | -9.0 | 6.6 |
| CC(=O)C1CCCN1 + C -> CC + O=CC1CCCN1 | 9.9 | 9.4 | -6.9 |
| CC(=O)C1CCCN1 + CO -> COC(C)(O)C1CCCN1 | -12.2 | 1.6 | -1.2 |
| CC(=O)C1CCCN1 + ClCl -> CC(=O)C1CC(Cl)CN1 + Cl | -30.9 | -30.2 | 22.2 |
| CC(=O)C1CCCN1 + ClCl -> O=C(CCl)C1CCCN1 + Cl | -24.6 | -23.9 | 17.5 |
| CC(=O)C1CCCN1 + C#N -> CC(O)(C#N)C1CCCN1 | -14.6 | -2.3 | 1.7 |
| CC(=O)C1CCCN1 + [H][H] -> CC(O)C1CCCN1 | -16.3 | -6.8 | 5.0 |
| CC(=O)C1CCCN1 + CN -> CN=C(C)C1CCCN1 + O | -0.5 | 0.5 | -0.3 |
| CC(=O)C1CCCN1C + O -> CN1CCCC1C(C)(O)O | -8.2 | 4.3 | -3.2 |
| CC(=O)C1CCCN1C + CN -> CN=C(C)C1CCCN1C + O | -1.3 | -0.2 | 0.2 |
| CC(=O)C1CCCN1C + CO -> COC(C)(O)C1CCCN1C | -11.2 | 2.7 | -1.9 |
| CC(=O)C1CCCN1C + ClCl -> CC(=O)C1CC(Cl)CN1C + Cl | -30.0 | -29.2 | 21.4 |
| CC(=O)C1CCCN1C + [H][H] -> CC(O)C1CCCN1C | -17.0 | -7.4 | 5.4 |
| CC(=O)C1CCCN1C + C#N -> CN1CCCC1C(C)(O)C#N | -13.0 | -0.8 | 0.6 |
| CC(=O)C1CCCN1C + ClCl -> CC(=O)C1C(Cl)CCN1C + Cl | -29.6 | -28.7 | 21.0 |
| CC(=O)C1CCCN1C + C -> CC + CN1CCCC1C=O | 9.8 | 8.8 | -6.5 |
| CC(=O)C1CCCNC1 + [H][H] -> CC(O)C1CCCNC1 | -14.8 | -5.3 | 3.9 |
| CC(=O)C1CCCNC1 + ClCl -> CC(=O)C1CCCNC1Cl + Cl | -36.0 | -35.6 | 26.1 |
| CC(=O)C1CCCNC1 + ClCl -> O=C(CCl)C1CCCNC1 + Cl | -24.3 | -23.6 | 17.3 |
| CC(=O)C1CCCNC1 + O -> CC(O)(O)C1CCCNC1 | -4.7 | 7.0 | -5.1 |
| CC(=O)C1CCCNC1 + CO -> COC(C)(O)C1CCCNC1 | -7.9 | 5.5 | -4.0 |
| CC(=O)C1CCCNC1 + C#N -> CC(O)(C#N)C1CCCNC1 | -9.7 | 1.5 | -1.1 |
| CC(=O)C1CCCNC1 + C -> CC1CCCNC1 + CC=O | 9.2 | 6.8 | -5.0 |
| CC(=O)C1CCCNC1 + NO -> CC(=NO)C1CCCNC1 + O | -10.7 | -9.7 | 7.1 |
| CC(=O)C1CCCOC1 + [H][H] -> CC(O)C1CCCOC1 | -13.5 | -4.3 | 3.2 |
| CC(=O)C1CCCOC1 + NO -> CC(=NO)C1CCCOC1 + O | -11.2 | -9.6 | 7.0 |
| CC(=O)C1CCCOC1 + ClCl -> CC(=O)C1COCCC1Cl + Cl | -31.9 | -31.2 | 22.8 |
| CC(=O)C1CCCOC1 + CN -> CN=C(C)C1CCCOC1 + O | 3.8 | 5.6 | -4.1 |
| CC(=O)C1CCCOC1 + C -> CC1CCCOC1 + CC=O | 7.9 | 6.2 | -4.5 |
| CC(=O)C1CCCOC1 + O -> CC(O)(O)C1CCCOC1 | -6.5 | 6.5 | -4.7 |
| CC(=O)C1CCCOC1 + CO -> COC(C)(O)C1CCCOC1 | -9.6 | 4.8 | -3.5 |
| CC(=O)C1CCCOC1 + C#N -> CC(O)(C#N)C1CCCOC1 | -10.6 | 1.2 | -0.9 |
| CC(=O)C1CCNCN1 + CO -> COC(C)(O)C1CCNCN1 | -13.6 | 0.3 | -0.2 |
| CC(=O)C1CCNCN1 + C -> CC1CCNCN1 + CC=O | 7.3 | 5.4 | -4.0 |
| CC(=O)C1CCNCN1 + NO -> CC(=NO)C1CCNCN1 + O | -11.9 | -10.3 | 7.6 |
| CC(=O)C1CCNCN1 + [H][H] -> CC(O)C1CCNCN1 | -17.3 | -7.8 | 5.7 |
| CC(=O)C1CCNCN1 + C#N -> CC(O)(C#N)C1CCNCN1 | -15.3 | -3.2 | 2.3 |
| CC(=O)C1CCNCN1 + O -> CC(O)(O)C1CCNCN1 | -10.2 | 2.3 | -1.7 |
| CC(=O)C1CCNCN1 + CN -> CN=C(C)C1CCNCN1 + O | -1.4 | -0.5 | 0.3 |
| CC(=O)C1CCNCN1 + ClCl -> CC(=O)C1(Cl)CCNCN1 + Cl | -36.8 | -35.9 | 26.3 |
| CC(=O)C1CCNN1 + NO -> CC(=NO)C1CCNN1 + O | -10.1 | -8.5 | 6.3 |
| CC(=O)C1CCNN1 + CO -> COC(C)(O)C1CCNN1 | -10.0 | 3.6 | -2.6 |
| CC(=O)C1CCNN1 + C -> CC1CCNN1 + CC=O | 11.9 | 10.2 | -7.5 |
| CC(=O)C1CCNN1 + [H][H] -> CC(O)C1CCNN1 | -16.9 | -7.4 | 5.4 |
| CC(=O)C1CCNN1 + ClCl -> CC(=O)C1NNCC1Cl + Cl | -28.4 | -27.5 | 20.1 |
| CC(=O)C1CCNN1 + ClCl -> CC(=O)C1(Cl)CCNN1 + Cl | -31.5 | -31.1 | 22.8 |
| CC(=O)C1CCNN1 + O -> CC(O)(O)C1CCNN1 | -6.5 | 5.5 | -4.0 |
| CC(=O)C1CCNN1 + CN -> CN=C(C)C1CCNN1 + O | -1.0 | 0.1 | -0.1 |
| CC(=O)C1CCSC1 + ClCl -> CC(=O)C1CSCC1Cl + Cl | -30.1 | -29.5 | 21.6 |
| CC(=O)C1CCSC1 + ClCl -> O=C(CCl)C1CCSC1 + Cl | -25.4 | -24.7 | 18.1 |
| CC(=O)C1CCSC1 + [H][H] -> CC(O)C1CCSC1 | -14.1 | -5.5 | 4.0 |
| CC(=O)C1CCSC1 + C -> CC1CCSC1 + CC=O | 8.5 | 6.2 | -4.6 |
| CC(=O)C1CCSC1 + C#N -> CC(O)(C#N)C1CCSC1 | -10.7 | 0.5 | -0.4 |
| CC(=O)C1CCSC1 + OO -> CC(=O)C1CCS(=O)C1 + O | -52.3 | -51.2 | 37.5 |
| CC(=O)C1CCSC1 + CO -> COC(C)(O)C1CCSC1 | -8.4 | 4.8 | -3.5 |
| CC(=O)C1CCSC1 + NO -> CC(=NO)C1CCSC1 + O | -10.8 | -9.7 | 7.1 |
| CC(=O)C1CCSCC1 + ClCl -> O=C(CCl)C1CCSCC1 + Cl | -23.4 | -22.4 | 16.4 |
| CC(=O)C1CCSCC1 + CN -> CN=C(C)C1CCSCC1 + O | -0.6 | 0.6 | -0.5 |
| CC(=O)C1CCSCC1 + [H][H] -> CC(O)C1CCSCC1 | -13.8 | -4.6 | 3.4 |
| CC(=O)C1CCSCC1 + ClCl -> CC(=O)C1CCSC(Cl)C1 + Cl | -30.2 | -29.5 | 21.6 |
| CC(=O)C1CCSCC1 + NO -> CC(=NO)C1CCSCC1 + O | -11.4 | -9.7 | 7.1 |
| CC(=O)C1CCSCC1 + CO -> COC(C)(O)C1CCSCC1 | -9.0 | 5.2 | -3.8 |
| CC(=O)C1CCSCC1 + O -> CC(O)(O)C1CCSCC1 | -5.6 | 6.8 | -5.0 |
| CC(=O)C1CCSCC1 + C#N -> CC(O)(C#N)C1CCSCC1 | -10.7 | 1.1 | -0.8 |
| CC(=O)C1CNC(N)N1 + C -> CC1CNC(N)N1 + CC=O | 11.2 | 8.6 | -6.3 |
| CC(=O)C1CNC(N)N1 + C#N -> CC(O)(C#N)C1CNC(N)N1 | -12.4 | -0.8 | 0.6 |
| CC(=O)C1CNC(N)N1 + CN -> CN=C(C)C1CNC(N)N1 + O | 0.6 | 1.3 | -1.0 |
| CC(=O)C1CNC(N)N1 + [H][H] -> CC(O)C1CNC(N)N1 | -14.8 | -5.6 | 4.1 |
| CC(=O)C1CNC(N)N1 + NO -> CC(=NO)C1CNC(N)N1 + O | -8.7 | -7.6 | 5.5 |
| CC(=O)C1CNC(N)N1 + O -> CC(O)(O)C1CNC(N)N1 | -7.1 | 4.9 | -3.6 |
| CC(=O)C1CNC(N)N1 + CO -> COC(C)(O)C1CNC(N)N1 | -9.8 | 3.9 | -2.9 |
| CC(=O)C1CNC(N)N1 + ClCl -> CC(=O)C1CNC(N)(Cl)N1 + Cl | -34.5 | -33.8 | 24.7 |
| CC(=O)C1CSCSC1 + OO -> CC(=O)C1CSCS(=O)C1 + O | -52.8 | -52.1 | 38.2 |
| CC(=O)C1CSCSC1 + CO -> COC(C)(O)C1CSCSC1 | -10.0 | 3.4 | -2.5 |
| CC(=O)C1CSCSC1 + ClCl -> CC(=O)C1(Cl)CSCSC1 + Cl | -28.6 | -28.0 | 20.5 |
| CC(=O)C1CSCSC1 + C#N -> CC(O)(C#N)C1CSCSC1 | -11.1 | 0.1 | -0.1 |
| CC(=O)C1CSCSC1 + O -> CC(O)(O)C1CSCSC1 | -5.6 | 6.6 | -4.8 |
| CC(=O)C1CSCSC1 + CN -> CN=C(C)C1CSCSC1 + O | -2.0 | -1.4 | 1.0 |
| CC(=O)C1CSCSC1 + C -> CC + O=CC1CSCSC1 | 9.0 | 7.7 | -5.6 |
| CC(=O)C1CSCSC1 + ClCl -> CC(=O)C1CSCSC1Cl + Cl | -29.8 | -29.2 | 21.4 |
| CC(=O)C1SCCCS1 + NO -> CC(=NO)C1SCCCS1 + O | -10.0 | -9.0 | 6.6 |
| CC(=O)C1SCCCS1 + C#N -> CC(O)(C#N)C1SCCCS1 | -9.4 | 2.3 | -1.7 |
| CC(=O)C1SCCCS1 + O -> CC(O)(O)C1SCCCS1 | -7.2 | 5.3 | -3.9 |
| CC(=O)C1SCCCS1 + [H][H] -> CC(O)C1SCCCS1 | -13.2 | -3.7 | 2.7 |
| CC(=O)C1SCCCS1 + ClCl -> CC(=O)C1SCC(Cl)CS1 + Cl | -30.7 | -30.0 | 22.0 |
| CC(=O)C1SCCCS1 + ClCl -> CC(=O)C1(Cl)SCCCS1 + Cl | -25.0 | -24.1 | 17.6 |
| CC(=O)C1SCCCS1 + OO -> CC(=O)C1SCCCS1=O + O | -52.4 | -50.9 | 37.3 |
| CC(=O)C1SCCCS1 + C -> CC1SCCCS1 + CC=O | 7.8 | 5.5 | -4.0 |